Computed conformers of c1ccc(Oc2nccnn2)cc1 (isolated molecules, atoms numbered as in the SMILES, hydrogens last, ±0.1 kcal/mol)

| conformer | shape | energy above the lowest (kcal/mol) |
| --- | --- | --- |
| 1 | C3-C4-O5-C6 -79°; C4-O5-C6-N7 177° | 0.00 |
| 2 | C3-C4-O5-C6 -106°; C4-O5-C6-N7 4° | 0.41 |
| 3 | C3-C4-O5-C6 179°; C4-O5-C6-N7 0° | 2.96 |